# Proton affinities (computed, isolated molecules, 298.15 K, machine-learned potential, ±2 kJ/mol)

## OCc1ncc(Cl)s1

ion formed: atom, proton affinity (kJ/mol)
OCc1[nH+]cc(Cl)s1: N, 910

## OCc1ncc2c(n1)CCC2Cc1cn[nH]n1

OCc1nc2c(c[nH+]1)C(Cc1cn[nH]n1)CC2: N, 965
OCc1ncc2c([nH+]1)CCC2Cc1cn[nH]n1: N, 957
OCc1ncc2c(n1)CCC2Cc1cn[nH][nH+]1: N, 882
OCc1ncc2c(n1)CCC2Cc1c[nH+][nH]n1: N, 872